Electron affinities of radicals, calculated (gas phase, 298.15 K, machine-learned potential, ±0.4 kcal/mol):

| radical | anion | electron affinity (kcal/mol) |
| --- | --- | --- |
| CCC[N]OC(C)=O | CCC[N-]OC(C)=O | 30.2 |
| [CH2]C(=O)ONCCC | [CH2-]C(=O)ONCCC | 47.0 |
| COCC[N]OC(C)=O | COCC[N-]OC(C)=O | 32.4 |
| [CH2]C(=O)ONCCOC | [CH2-]C(=O)ONCCOC | 48.3 |
| CC(C)(C)C[O] | CC(C)(C)C[O-] | 43.7 |
| CC(C)C[O] | CC(C)C[O-] | 42.2 |
| CN(C)C[O] | CN(C)C[O-] | 46.7 |
| [CH2]S(=O)(=O)CO | [CH2-]S(=O)(=O)CO | 56.7 |
| CS(=O)(=O)[CH]O | CS(=O)(=O)[CH-]O | 36.9 |
| CS(=O)(=O)C[O] | CS(=O)(=O)C[O-] | 74.0 |